Enthalpies of isomers (computed, gas phase, 298.15 K):

C9H13NO2 (±0.2 kcal/mol)

isomer: relative enthalpy (kcal/mol)
- CN(C)/C=C/[C@@H](O)c1ccco1: 0.0
- CN(C)/C=C\[C@@H](O)c1ccco1: 3.0

C11H15NOS (±0.6 kcal/mol)

- CCc1cccc(NC(=O)CSC)c1: 0.0
- CCc1cc(NC(C)=O)ccc1SC: 0.0
- CSCNC(=O)CCc1ccccc1: 1.6
- CC(=O)CCN(C)/C=C/c1cccs1: 34.9
- CSN1CCO[C@@H](c2ccccc2)C1: 35.3

C8H15NO2 (±0.5 kcal/mol)

- CC(C)[C@@H]1CCN(O)C(=O)C1: 0.0
- C/C=N/OC(=O)CC(C)(C)C: 7.0
- C=CC/C(=N\CCCO)OC: 11.4

C5H8BClO3 (±0.2 kcal/mol)

- O=C[C@@H](/C=C/B(O)O)CCl: 0.0
- O=C[C@@H](/C=C\B(O)O)CCl: 0.0

C6H11ClO3S (±0.5 kcal/mol)

- CS(=O)(=O)[C@@H]1CCC[C@@]1(O)Cl: 0.0
- CS(=O)(=O)O[C@@H]1CCC[C@H]1Cl: 1.7
- CS(=O)(=O)[C@@H]1CCC[C@@H](Cl)O1: 9.2
- CS(=O)(=O)[C@@H]1CC[C@H](Cl)OC1: 9.2

C10H9FOS (±0.6 kcal/mol)

- CC(=O)C(=S)Cc1ccc(F)cc1: 0.0
- CSC(=C=O)Cc1ccc(F)cc1: 8.1

C10H8N6O (±0.7 kcal/mol)

- O=C(Nc1nc[nH]n1)n1cnc2ccccc21: 0.0
- O[C@@H](c1cnc2cccnc2n1)c1ncn[nH]1: 16.4
- O[C@@H](c1cnncn1)c1nc2cnccc2[nH]1: 33.0
- O[C@@H](c1cc2ccnnc2cn1)c1ncn[nH]1: 38.2
- c1cnnc(CNc2cc3ocnc3nn2)c1: 64.6
- c1nnc2nc(CNc3ccoc3)ncc2n1: 65.5
- C#Cc1nc(CN)ncc1C(=O)c1nc[nH]n1: 67.0
- CC(=O)c1cc(/C=N/c2cnccn2)nnn1: 70.8
- CN(c1cnc2nnncc2c1)c1ccno1: 96.4
- C(#CN1CCCc2nccnc21)c1nnon1: 115.8
- OCCc1ncc(C#Cc2cnnnc2)nn1: 125.0

C11H12N2O2 (±0.2 kcal/mol)

- C=CCC(=O)O/N=C/c1ccc(N)cc1: 0.0
- C=CCC(=O)O/N=C\c1ccc(N)cc1: 1.5